Calculated conformers (isolated molecules, atoms numbered as in the SMILES, hydrogens last, ±0.1 kcal/mol)

NC(=O)C(=O)/C=C/[C@H](O)[N+](=O)[O-]:

| conformer | shape | relative energy (kcal/mol) |
| --- | --- | --- |
| 1 | H13-N1-C2-O3 179°; N1-C2-C4-O5 1°; C2-C4-C6-C7 -177°; C6-C7-C8-O9 -5°; C7-C8-O9-H18 -77° | 0.00 |
| 2 | H13-N1-C2-O3 178°; N1-C2-C4-O5 3°; C2-C4-C6-C7 5°; C6-C7-C8-O9 -5°; C7-C8-O9-H18 -83° | 0.75 |
| 3 | H13-N1-C2-O3 179°; N1-C2-C4-O5 2°; C2-C4-C6-C7 -178°; C6-C7-C8-O9 -127°; C7-C8-O9-H18 -74° | 1.02 |
| 4 | H13-N1-C2-O3 -178°; N1-C2-C4-O5 -4°; C2-C4-C6-C7 -2°; C6-C7-C8-O9 -131°; C7-C8-O9-H18 -70° | 1.67 |
| 5 | H13-N1-C2-O3 179°; N1-C2-C4-O5 1°; C2-C4-C6-C7 2°; C6-C7-C8-O9 -127°; C7-C8-O9-H18 -143°; hydrogen bond O9-H···O12 1.98 Å | 2.23 |

NC(=O)C(=O)/C=C\[C@H](O)[N+](=O)[O-]:

| conformer | shape | relative energy (kcal/mol) |
| --- | --- | --- |
| 1 | H13-N1-C2-O3 -180°; N1-C2-C4-O5 1°; C2-C4-C6-C7 179°; C6-C7-C8-O9 29°; C7-C8-O9-H18 -48°; hydrogen bond O9-H···O5 1.73 Å | 0.00 |
| 2 | H13-N1-C2-O3 0°; N1-C2-C4-O5 1°; C2-C4-C6-C7 -178°; C6-C7-C8-O9 27°; C7-C8-O9-H18 -47°; hydrogen bond O9-H···O5 1.73 Å | 0.02 |
| 3 | H13-N1-C2-O3 1°; N1-C2-C4-O5 0°; C2-C4-C6-C7 176°; C6-C7-C8-O9 -156°; C7-C8-O9-H18 -168° | 0.17 |
| 4 | H13-N1-C2-O3 0°; N1-C2-C4-O5 -9°; C2-C4-C6-C7 -51°; C6-C7-C8-O9 -28°; C7-C8-O9-H18 -84°; hydrogen bond O9-H···O12 2.07 Å | 1.72 |

NC(=O)C(=O)/C=C/[C@H](O)[SiH3]:

| conformer | shape | relative energy (kcal/mol) |
| --- | --- | --- |
| 1 | H11-N1-C2-O3 -179°; N1-C2-C4-O5 -2°; C2-C4-C6-C7 177°; C6-C7-C8-O9 10°; C7-C8-O9-H16 54° | 0.00 |
| 2 | H11-N1-C2-O3 0°; N1-C2-C4-O5 2°; C2-C4-C6-C7 1°; C6-C7-C8-O9 11°; C7-C8-O9-H16 60° | 0.75 |
| 3 | H11-N1-C2-O3 180°; N1-C2-C4-O5 0°; C2-C4-C6-C7 180°; C6-C7-C8-O9 9°; C7-C8-O9-H16 -63° | 0.92 |
| 4 | H11-N1-C2-O3 -180°; N1-C2-C4-O5 0°; C2-C4-C6-C7 179°; C6-C7-C8-O9 9°; C7-C8-O9-H16 180° | 1.15 |
| 5 | H11-N1-C2-O3 -178°; N1-C2-C4-O5 -2°; C2-C4-C6-C7 -1°; C6-C7-C8-O9 9°; C7-C8-O9-H16 180° | 1.56 |

NC(=O)C(=O)/C=C/[C@H](O)c1ccc(Cl)cc1:

| conformer | shape | relative energy (kcal/mol) |
| --- | --- | --- |
| 1 | H17-N1-C2-O3 1°; N1-C2-C4-O5 2°; C2-C4-C6-C7 -178°; C6-C7-C8-O9 5°; C7-C8-O9-H22 -173° | 0.00 |
| 2 | H17-N1-C2-O3 -1°; N1-C2-C4-O5 1°; C2-C4-C6-C7 178°; C6-C7-C8-O9 -125°; C7-C8-O9-H22 59° | 0.38 |
| 3 | H17-N1-C2-O3 -1°; N1-C2-C4-O5 -1°; C2-C4-C6-C7 -179°; C6-C7-C8-O9 -123°; C7-C8-O9-H22 57° | 0.38 |
| 4 | H17-N1-C2-O3 3°; N1-C2-C4-O5 6°; C2-C4-C6-C7 6°; C6-C7-C8-O9 5°; C7-C8-O9-H22 -173° | 0.59 |
| 5 | H17-N1-C2-O3 0°; N1-C2-C4-O5 -1°; C2-C4-C6-C7 -178°; C6-C7-C8-O9 -131°; C7-C8-O9-H22 -173° | 0.69 |

NC(=O)C(=O)/C=C\[C@H](O)c1ccc(Cl)cc1:

| conformer | shape | relative energy (kcal/mol) |
| --- | --- | --- |
| 1 | H17-N1-C2-O3 -178°; N1-C2-C4-O5 -3°; C2-C4-C6-C7 -163°; C6-C7-C8-O9 -74°; C7-C8-O9-H22 71°; hydrogen bond O9-H···O5 2.02 Å | 0.00 |
| 2 | H17-N1-C2-O3 178°; N1-C2-C4-O5 4°; C2-C4-C6-C7 169°; C6-C7-C8-O9 -144°; C7-C8-O9-H22 -176° | 0.16 |
| 3 | H17-N1-C2-O3 178°; N1-C2-C4-O5 3°; C2-C4-C6-C7 172°; C6-C7-C8-O9 -148°; C7-C8-O9-H22 -175° | 0.17 |
| 4 | H17-N1-C2-O3 171°; N1-C2-C4-O5 15°; C2-C4-C6-C7 44°; C6-C7-C8-O9 -107°; C7-C8-O9-H22 67°; hydrogen bond O9-H···O3 1.97 Å | 0.34 |

NC(=O)C(=O)/C=C/[C@H](O)c1ccco1:

| conformer | shape | relative energy (kcal/mol) |
| --- | --- | --- |
| 1 | H15-N1-C2-O3 1°; N1-C2-C4-O5 2°; C2-C4-C6-C7 180°; C6-C7-C8-O9 4°; C7-C8-O9-H20 -173° | 0.00 |
| 2 | H15-N1-C2-O3 180°; N1-C2-C4-O5 0°; C2-C4-C6-C7 -176°; C6-C7-C8-O9 2°; C7-C8-O9-H20 -74° | 0.25 |
| 3 | H15-N1-C2-O3 -6°; N1-C2-C4-O5 -13°; C2-C4-C6-C7 -13°; C6-C7-C8-O9 0°; C7-C8-O9-H20 -172° | 0.28 |
| 4 | H15-N1-C2-O3 -179°; N1-C2-C4-O5 -1°; C2-C4-C6-C7 177°; C6-C7-C8-O9 131°; C7-C8-O9-H20 -71° | 0.60 |
| 5 | H15-N1-C2-O3 1°; N1-C2-C4-O5 0°; C2-C4-C6-C7 -176°; C6-C7-C8-O9 -130°; C7-C8-O9-H20 -166° | 0.91 |